Calculated heats of reaction (isolated molecules, 298.15 K, from a machine-learned potential, ±0.6 kcal/mol)

reaction: reaction enthalpy (kcal/mol)
CSCC(=O)NCC1CC1 + ClCl (chlorine) -> CSCC(=O)NC(Cl)C1CC1 + Cl (hydrogen chloride): -31.2
CSCC(=O)NCC1CC1 + OO (hydrogen peroxide) -> CS(=O)CC(=O)NCC1CC1 + O (water): -54.3
CSCC(=O)NCC1CC1 + [H][H] (hydrogen) -> CCCCNC(=O)CSC: -35.4
CSCC(=O)NCC1CC1 + ClCl (chlorine) -> CSC(Cl)C(=O)NCC1CC1 + Cl (hydrogen chloride): -24.9
CSCC(=O)NCC1CC1 + C (methane) -> CC(=O)NCC1CC1 + CSC (dimethyl sulfide): 4.9
CSCC(=O)NCC1CC1 + [H][H] (hydrogen) -> CSCC(=O)NCC(C)C: -38.0
CSCC(=O)NCC1CC1 + C (methane) -> CCSC + O=CNCC1CC1: 10.5
CSCC(=O)NCC1CC1 + O (water) -> CSCC(=O)O + NCC1CC1 (aminomethylcyclopropane): 9.6
C=CCC(=O)ON=CCl + O (water) -> CC(O)CC(=O)ON=CCl: -15.5
C=CCC(=O)ON=CCl + Br (hydrogen bromide) -> CC(Br)CC(=O)ON=CCl: -19.6
C=CCC(=O)ON=CCl + ClCl (chlorine) -> C=CC(Cl)C(=O)ON=CCl + Cl (hydrogen chloride): -24.9
C=CCC(=O)ON=CCl + Br (hydrogen bromide) -> O=C(CCCBr)ON=CCl: -18.7
C=CCC(=O)ON=CCl + C (methane) -> C=CC (propene) + CC(=O)ON=CCl: 1.2
C=CCC(=O)ON=CCl + C (methane) -> C=C (ethylene) + CCC(=O)ON=CCl: 3.7
C=CCC(=O)ON=CCl + [H][H] (hydrogen) -> CCCC(=O)ON=CCl: -31.5
C=CCC(=O)ON=CCl + C=CC=C (1,3-butadiene) -> O=C(CC1CC=CCC1)ON=CCl: -41.1